Calculated reaction energies (isolated molecules, 298.15 K, machine-learned potential, ±3 kJ/mol)

reaction: heat of reaction (kJ/mol)
- NC(=O)C1CC(C(F)(F)F)CCC1=O + O (water) ⇌ NC(=O)C1CC(C(F)(F)F)CCC1(O)O: -43
- NC(=O)C1CC(C(F)(F)F)CCC1=O + C (methane) ⇌ CC1CCC(=O)C(C(N)=O)C1 + FC(F)F (fluoroform): 36
- NC(=O)C1CC(C(F)(F)F)CCC1=O + ClCl (chlorine) ⇌ NC(=O)C1C(=O)CCC(C(F)(F)F)C1Cl + Cl (hydrogen chloride): -113
- NC(=O)C1CC(C(F)(F)F)CCC1=O + O (water) ⇌ N (ammonia) + O=C(O)C1CC(C(F)(F)F)CCC1=O: 17
- COCC(=O)N(C)CC(C)=O + NO (hydroxylamine) ⇌ COCC(=O)N(C)CC(C)=NO + O (water): -43
- COCC(=O)N(C)CC(C)=O + CN (methylamine) ⇌ CN=C(C)CN(C)C(=O)COC + O (water): 1
- COCC(=O)N(C)CC(C)=O + C#N (hydrogen cyanide) ⇌ COCC(=O)N(C)CC(C)(O)C#N: -56
- COCC(=O)N(C)CC(C)=O + ClCl (chlorine) ⇌ CC(=O)CN(C)C(=O)COCCl + Cl (hydrogen chloride): -132